# Reaction enthalpies from bond strengths (calculated, isolated molecules, 298.15 K, bond dissociation enthalpies in kJ/mol, ±2 kJ/mol)

Nc1nc(O)cs1 + CCl -> COc1csc(N)n1 + Cl; broken O-H in Nc1nc(O)cs1 331, C-Cl in CCl 350; formed O-C in COc1csc(N)n1 231, H-Cl in Cl 431; ΔH 681 - 662 = 19 kJ/mol